# Calculated proton affinities of N#CC(N)CS (gas phase, 298.15 K, machine-learned potential, ±0.018 eV)

ion formed: atom | proton affinity (eV)
N#CC([NH3+])CS: N | 8.798
[NH+]#CC(N)CS: N | 8.185